**Isomers (computed, gas phase, 298.15 K)**

C12H10N2O2 (±0.7 kcal/mol):

isomer                                  relative enthalpy (kcal/mol)
NC(=O)c1ccc2c(C(N)=O)cccc2c1            0.0
C[C@@H]1C(=O)NC(=O)[C@H]1c1ccc(C#N)cc1  13.9
CC(=O)Nc1ccc2ccc(C=O)nc2c1              22.4
CC(=O)Oc1cnc(-c2ccccc2)cn1              32.7
COC(=O)c1cnc(-c2ccccc2)cn1              37.5

C6H10BrN (±0.4 kcal/mol):

isomer                   relative enthalpy (kcal/mol)
C=CN1CC[C@@H](Br)C1      0.0
C=C[C@@H]1CNC[C@@H]1Br   1.4
C/N=C(\Br)CC1CC1         9.3
NC[C@@H]1C[C@H]1/C=C\Br  16.6

C2H6N2 (±0.14 kcal/mol):

isomer   relative enthalpy (kcal/mol)
C/N=C/N  0.0
C/N=C\N  1.7

C13H15NO2S2 (±0.8 kcal/mol):

isomer                                 relative enthalpy (kcal/mol)
CS(=O)(=O)CCc1ccccc1Cc1cnsc1           0.0
CS[C@@H]1NCS[C@H]1C(=O)CC(=O)c1ccccc1  0.8